Computed bond dissociation enthalpies (isolated molecules, 298.15 K, some bonds left out, from a machine-learned potential, ±2 kJ/mol)

Cc1ccc([SiH2]CC(N)=O)cc1

| bond | radicals formed | bond dissociation enthalpy (kJ/mol) |
| --- | --- | --- |
| C-H | Cc1[c]cc([SiH2]CC(N)=O)cc1 + hydrogen atom, [H] | 469.6 |
| N-H | Cc1ccc([SiH2]CC([NH])=O)cc1 + hydrogen atom, [H] | 468.4 |
| C-H | Cc1c[c]c([SiH2]CC(N)=O)cc1 + hydrogen atom, [H] | 464.8 |
| C-C | methyl radical, [CH3] + NC(=O)C[SiH2]c1cc[c]cc1 | 431.6 |
| C-Si | Cc1cc[c]cc1 + NC(=O)C[SiH2] | 427.7 |
| C-N | Cc1ccc([SiH2]C[C]=O)cc1 + amino radical, [NH2] | 412.5 |
| C-H | Cc1ccc([SiH2][CH]C(N)=O)cc1 + hydrogen atom, [H] | 402.2 |
| Si-H | Cc1ccc([SiH]CC(N)=O)cc1 + hydrogen atom, [H] | 387.5 |
| C-H | [CH2]c1ccc([SiH2]CC(N)=O)cc1 + hydrogen atom, [H] | 374.1 |
| C-C | [CH2][SiH2]c1ccc(C)cc1 + N[C]=O | 366.5 |
| C-Si | Cc1ccc([SiH2])cc1 + [CH2]C(N)=O | 356.2 |

O=Cc1c[nH]c2cc(S)ccc12

| bond | radicals formed | bond dissociation enthalpy (kJ/mol) |
| --- | --- | --- |
| C-H | O=Cc1[c][nH]c2cc(S)ccc12 + hydrogen atom, [H] | 500.4 |
| C-H | O=Cc1c[nH]c2cc(S)c[c]c12 + hydrogen atom, [H] | 479.2 |
| C-H | O=Cc1c[nH]c2[c]c(S)ccc12 + hydrogen atom, [H] | 478.9 |
| C-H | O=Cc1c[nH]c2cc(S)[c]cc12 + hydrogen atom, [H] | 473.2 |
| C-C | formyl radical, [CH]=O + Sc1ccc2[c]c[nH]c2c1 | 454.8 |
| N-H | O=CC1=C[N]c2cc(S)ccc21 + hydrogen atom, [H] | 386.7 |
| C-H | O=[C]c1c[nH]c2cc(S)ccc12 + hydrogen atom, [H] | 377.1 |
| C-S | O=Cc1c[nH]c2c[c]ccc12 + sulfanyl radical, [SH] | 366.9 |
| S-H | O=Cc1c[nH]c2cc([S])ccc12 + hydrogen atom, [H] | 329.9 |

Cc1ccc(CC(=O)CC(O)B(O)O)cc1

| bond | radicals formed | bond dissociation enthalpy (kJ/mol) |
| --- | --- | --- |
| B-O | Cc1ccc(CC(=O)CC(O)[B]O)cc1 + hydroxyl radical, [OH] | 635.2 |
| O-H | Cc1ccc(CC(=O)CC(O)B([O])O)cc1 + hydrogen atom, [H] | 491.6 |
| C-H | Cc1c[c]c(CC(=O)CC(O)B(O)O)cc1 + hydrogen atom, [H] | 478.0 |
| C-H | Cc1[c]cc(CC(=O)CC(O)B(O)O)cc1 + hydrogen atom, [H] | 470.0 |
| C-C | methyl radical, [CH3] + O=C(Cc1cc[c]cc1)CC(O)B(O)O | 438.8 |
| O-H | Cc1ccc(CC(=O)CC([O])B(O)O)cc1 + hydrogen atom, [H] | 433.5 |
| C-B | Cc1ccc(CC(=O)C[CH]O)cc1 + O[B]O | 415.0 |
| C-C | Cc1cc[c]cc1 + [CH2]C(=O)CC(O)B(O)O | 406.8 |
| C-H | Cc1ccc(CC(=O)[CH]C(O)B(O)O)cc1 + hydrogen atom, [H] | 384.8 |
| C-H | [CH2]c1ccc(CC(=O)CC(O)B(O)O)cc1 + hydrogen atom, [H] | 380.9 |
| C-O | Cc1ccc(CC(=O)C[CH]B(O)O)cc1 + hydroxyl radical, [OH] | 375.3 |
| C-C | Cc1ccc(C[C]=O)cc1 + [CH2]C(O)B(O)O | 362.2 |
| C-H | Cc1ccc(CC(=O)C[C](O)B(O)O)cc1 + hydrogen atom, [H] | 358.0 |
| C-C | [CH2]C(=O)Cc1ccc(C)cc1 + O[CH]B(O)O | 311.3 |
| C-C | [CH2]c1ccc(C)cc1 + O=[C]CC(O)B(O)O | 304.0 |

CN(C)C(=O)CCF

| bond | radicals formed | bond dissociation enthalpy (kJ/mol) |
| --- | --- | --- |
| C-F | [CH2]CC(=O)N(C)C + fluorine atom, [F] | 473.9 |
| C-H | CN(C)C(=O)C[CH]F + hydrogen atom, [H] | 421.6 |
| C-H | CN(C)C(=O)[CH]CF + hydrogen atom, [H] | 402.8 |
| C-H | [CH2]N(C)C(=O)CCF + hydrogen atom, [H] | 391.4 |
| C-N | C[N]C + O=[C]CCF | 383.6 |
| C-N | methyl radical, [CH3] + C[N]C(=O)CCF | 373.8 |
| C-C | [CH2]C(=O)N(C)C + [CH2]F | 373.2 |
| C-C | CN(C)[C]=O + [CH2]CF | 359.5 |

COC(=O)c1ccc2cnncc2c1

| bond | radicals formed | bond dissociation enthalpy (kJ/mol) |
| --- | --- | --- |
| C-H | COC(=O)c1[c]c2cnncc2cc1 + hydrogen atom, [H] | 480.4 |
| C-H | COC(=O)c1[c]cc2cnncc2c1 + hydrogen atom, [H] | 477.6 |
| C-H | COC(=O)c1c[c]c2cnncc2c1 + hydrogen atom, [H] | 477.4 |
| C-C | CO[C]=O + [c]1ccc2cnncc2c1 | 448.9 |
| C-H | COC(=O)c1ccc2cnn[c]c2c1 + hydrogen atom, [H] | 448.5 |
| C-H | COC(=O)c1ccc2[c]nncc2c1 + hydrogen atom, [H] | 448.4 |
| C-O | methoxy radical, C[O] + O=[C]c1ccc2cnncc2c1 | 424.4 |
| C-O | methyl radical, [CH3] + [O]C(=O)c1ccc2cnncc2c1 | 372.3 |

CCC(C)C(=O)OO

| bond | radicals formed | bond dissociation enthalpy (kJ/mol) |
| --- | --- | --- |
| C-H | [CH2]C(CC)C(=O)OO + hydrogen atom, [H] | 429.4 |
| C-H | [CH2]CC(C)C(=O)OO + hydrogen atom, [H] | 426.8 |
| C-H | C[CH]C(C)C(=O)OO + hydrogen atom, [H] | 416.1 |
| O-H | CCC(C)C(=O)O[O] + hydrogen atom, [H] | 408.4 |
| C-C | methyl radical, [CH3] + [CH2]C(C)C(=O)OO | 381.3 |
| C-H | CC[C](C)C(=O)OO + hydrogen atom, [H] | 381.2 |
| C-C | CC[CH]C(=O)OO + methyl radical, [CH3] | 351.2 |
| C-O | CCC(C)[C]=O + [O]O | 349.2 |
| C-C | ethyl radical, [CH2]C + C[CH]C(=O)OO | 344.6 |
| O-O | CCC(C)C([O])=O + hydroxyl radical, [OH] | 194.7 |

CSc1cc(S(C)(=O)=O)on1

| bond | radicals formed | bond dissociation enthalpy (kJ/mol) |
| --- | --- | --- |
| C-H | CSc1[c]c(S(C)(=O)=O)on1 + hydrogen atom, [H] | 516.2 |
| C-H | [CH2]S(=O)(=O)c1cc(SC)no1 + hydrogen atom, [H] | 438.2 |
| C-H | [CH2]Sc1cc(S(C)(=O)=O)on1 + hydrogen atom, [H] | 402.9 |
| C-S | C[S] + CS(=O)(=O)c1c[c]no1 | 387.4 |
| C-S | CSc1c[c]on1 + C[S](=O)=O | 342.5 |
| C-S | CSc1cc([S](=O)=O)on1 + methyl radical, [CH3] | 310.8 |
| C-S | methyl radical, [CH3] + CS(=O)(=O)c1cc([S])no1 | 309.6 |

CSCOC(=O)NCCN

| bond | radicals formed | bond dissociation enthalpy (kJ/mol) |
| --- | --- | --- |
| N-H | CSCOC(=O)[N]CCN + hydrogen atom, [H] | 453.4 |
| C-N | CSCO[C]=O + [NH]CCN | 424.6 |
| N-H | CSCOC(=O)NCC[NH] + hydrogen atom, [H] | 418.4 |
| C-N | CSCOC([NH])=O + [CH2]CN | 408.6 |
| C-O | CSC[O] + NCCN[C]=O | 400.0 |
| C-H | [CH2]SCOC(=O)NCCN + hydrogen atom, [H] | 397.7 |
| C-H | CS[CH]OC(=O)NCCN + hydrogen atom, [H] | 395.6 |
| C-H | CSCOC(=O)NC[CH]N + hydrogen atom, [H] | 391.8 |
| C-H | CSCOC(=O)N[CH]CN + hydrogen atom, [H] | 388.2 |
| C-N | [CH2]CNC(=O)OCSC + amino radical, [NH2] | 364.4 |
| C-O | [CH2]SC + NCCNC([O])=O | 333.8 |
| C-C | [CH2]NC(=O)OCSC + [CH2]N | 323.8 |
| C-S | methyl radical, [CH3] + NCCNC(=O)OC[S] | 303.7 |
| C-S | C[S] + [CH2]OC(=O)NCCN | 297.6 |